Conformers (calculated, isolated molecules, atoms numbered as in the SMILES, hydrogens last, ±0.1 kcal/mol)

Clc1cccc(/C=C/CBr)c1

conformer,shape,relative energy (kcal/mol)
1,C5-C6-C7-C8 -177°; C7-C8-C9-Br10 113°,0.00
2,C5-C6-C7-C8 10°; C7-C8-C9-Br10 113°,0.01
3,C5-C6-C7-C8 -165°; C7-C8-C9-Br10 -1°,1.37

C[Si](C)(C)c1c(C#N)cnc2cccc(NO)c12

conformer,shape,relative energy (kcal/mol)
1,C1-Si2-C5-C6 96°; C14-C15-N16-O17 13°; C15-N16-O17-H33 113°,0.00
2,C1-Si2-C5-C6 -15°; C14-C15-N16-O17 16°; C15-N16-O17-H33 112°,0.12
3,C1-Si2-C5-C6 22°; C14-C15-N16-O17 1°; C15-N16-O17-H33 57°,2.83